Calculated positions (Å) and forces (kcal/mol/Å, ±0.2), a distorted molecule. Atoms in the order of the SMILES, hydrogens last

## Cl/C=C\C=C\c1ccccc1

Energy above the relaxed shape: 6.5 kcal/mol

{"atoms": ["Cl", "C", "C", "C", "C", "C", "C", "C", "C", "C", "C", "H", "H", "H", "H", "H", "H", "H", "H", "H"],
 "positions": [[3.354, -0.694, 3.256], [3.904, -0.208, 1.695], [3.084, 0.028, 0.664], [1.645, -0.08, 0.679], [0.898, 0.181, -0.411], [-0.559, 0.106, -0.51], [-1.381, -0.262, 0.562], [-2.758, -0.316, 0.41], [-3.346, -0.004, -0.814], [-2.542, 0.365, -1.885], [-1.112, 0.439, -1.799], [4.976, -0.113, 1.629], [3.557, 0.327, -0.264], [1.183, -0.381, 1.609], [1.41, 0.479, -1.32], [-0.945, -0.508, 1.52], [-3.376, -0.603, 1.248], [-4.419, -0.048, -0.928], [-2.988, 0.611, -2.84], [-0.537, 0.704, -2.568]],
 "forces": [[-0.1, -0.1, 0.3], [0.5, 0.0, 0.0], [0.0, 0.0, -0.2], [1.1, 0.4, -0.9], [0.8, -1.5, 4.6], [4.8, 10.9, -36.2], [-2.3, 1.8, -7.3], [0.6, -0.3, 0.8], [7.2, 1.0, -1.3], [34.6, 6.8, -15.7], [-94.0, -41.7, 121.6], [0.0, 0.0, 0.0], [-0.2, -0.1, 0.2], [-0.3, 0.0, 0.3], [0.4, 0.1, 0.1], [0.9, 0.2, -0.4], [-0.3, -0.1, 0.2], [0.7, 0.4, -0.9], [-3.5, -0.5, 0.6], [49.3, 22.7, -66.1]]}